Bonds broken and formed (computed, isolated molecules, 298.15 K, bond dissociation enthalpies in kJ/mol, from a machine-learned potential, ±3 kJ/mol):

OC1CCCC(Cc2ccccc2)O1 + hydrogen bromide (Br) → BrC1CCCC(Cc2ccccc2)O1 + water (O): ΔH -13 kJ/mol
  broken: C-O in OC1CCCC(Cc2ccccc2)O1 417, Br-H in hydrogen bromide (Br) 365
  formed: C-Br in BrC1CCCC(Cc2ccccc2)O1 299, O-H in water (O) 496